Bond dissociation enthalpy by substituent (computed, gas phase, 298.15 K, from a machine-learned potential, ±0.6 kcal/mol)

substituent: molecule; product; bond dissociation enthalpy (kcal/mol)
isopropyl: CC(C)CNC(=O)c1cccc(C(=O)O)c1; [CH2]C(C)C + [NH]C(=O)c1cccc(C(=O)O)c1; 96.2
methoxy: COCNC(=O)c1cccc(C(=O)O)c1; [CH2]OC + [NH]C(=O)c1cccc(C(=O)O)c1; 95.3
bromo: O=C(O)c1cccc(C(=O)NCBr)c1; [NH]C(=O)c1cccc(C(=O)O)c1 + [CH2]Br; 95.0
formyl: O=CCNC(=O)c1cccc(C(=O)O)c1; [CH2]C=O + [NH]C(=O)c1cccc(C(=O)O)c1; 88.8
fluoro: O=C(O)c1cccc(C(=O)NCF)c1; [NH]C(=O)c1cccc(C(=O)O)c1 + [CH2]F; 99.6
vinyl: C=CCNC(=O)c1cccc(C(=O)O)c1; [CH2]C=C + [NH]C(=O)c1cccc(C(=O)O)c1; 80.2
methoxycarbonyl: COC(=O)CNC(=O)c1cccc(C(=O)O)c1; [CH2]C(=O)OC + [NH]C(=O)c1cccc(C(=O)O)c1; 91.6
ethynyl: C#CCNC(=O)c1cccc(C(=O)O)c1; C#C[CH2] + [NH]C(=O)c1cccc(C(=O)O)c1; 81.8
hydroxymethyl: O=C(O)c1cccc(C(=O)NCCO)c1; [NH]C(=O)c1cccc(C(=O)O)c1 + [CH2]CO; 97.2
tert-butyl: CC(C)(C)CNC(=O)c1cccc(C(=O)O)c1; [CH2]C(C)(C)C + [NH]C(=O)c1cccc(C(=O)O)c1; 96.8
ethyl: CCCNC(=O)c1cccc(C(=O)O)c1; [CH2]CC + [NH]C(=O)c1cccc(C(=O)O)c1; 95.6
hydroxy: O=C(O)c1cccc(C(=O)NCO)c1; [NH]C(=O)c1cccc(C(=O)O)c1 + [CH2]O; 97.4
aminomethyl: NCCNC(=O)c1cccc(C(=O)O)c1; [CH2]CN + [NH]C(=O)c1cccc(C(=O)O)c1; 97.6
mercapto: O=C(O)c1cccc(C(=O)NCS)c1; [NH]C(=O)c1cccc(C(=O)O)c1 + [CH2]S; 89.5
amino: NCNC(=O)c1cccc(C(=O)O)c1; [CH2]N + [NH]C(=O)c1cccc(C(=O)O)c1; 91.7
cyano: N#CCNC(=O)c1cccc(C(=O)O)c1; [CH2]C#N + [NH]C(=O)c1cccc(C(=O)O)c1; 84.1
nitro: O=C(O)c1cccc(C(=O)NC[N+](=O)[O-])c1; [NH]C(=O)c1cccc(C(=O)O)c1 + [CH2][N+](=O)[O-]; 95.9
methylsulfonyl: CS(=O)(=O)CNC(=O)c1cccc(C(=O)O)c1; [CH2]S(C)(=O)=O + [NH]C(=O)c1cccc(C(=O)O)c1; 98.4
methyl: CCNC(=O)c1cccc(C(=O)O)c1; [CH2]C + [NH]C(=O)c1cccc(C(=O)O)c1; 95.0
carbamoyl: NC(=O)CNC(=O)c1cccc(C(=O)O)c1; [CH2]C(N)=O + [NH]C(=O)c1cccc(C(=O)O)c1; 93.3
carboxy: O=C(O)CNC(=O)c1cccc(C(=O)O)c1; [CH2]C(=O)O + [NH]C(=O)c1cccc(C(=O)O)c1; 90.1
H: CNC(=O)c1cccc(C(=O)O)c1; [CH3] + [NH]C(=O)c1cccc(C(=O)O)c1; 94.0
acetamido: CC(=O)NCNC(=O)c1cccc(C(=O)O)c1; [CH2]NC(C)=O + [NH]C(=O)c1cccc(C(=O)O)c1; 93.2
cyclopropyl: O=C(O)c1cccc(C(=O)NCC2CC2)c1; [NH]C(=O)c1cccc(C(=O)O)c1 + [CH2]C1CC1; 92.9
methylthio: CSCNC(=O)c1cccc(C(=O)O)c1; [CH2]SC + [NH]C(=O)c1cccc(C(=O)O)c1; 88.5
acetyl: CC(=O)CNC(=O)c1cccc(C(=O)O)c1; [CH2]C(C)=O + [NH]C(=O)c1cccc(C(=O)O)c1; 90.9
dimethylamino: CN(C)CNC(=O)c1cccc(C(=O)O)c1; [CH2]N(C)C + [NH]C(=O)c1cccc(C(=O)O)c1; 89.0
chloro: O=C(O)c1cccc(C(=O)NCCl)c1; [NH]C(=O)c1cccc(C(=O)O)c1 + [CH2]Cl; 93.5
acetoxy: CC(=O)OCNC(=O)c1cccc(C(=O)O)c1; [CH2]OC(C)=O + [NH]C(=O)c1cccc(C(=O)O)c1; 98.3
trifluoromethyl: O=C(O)c1cccc(C(=O)NCC(F)(F)F)c1; [NH]C(=O)c1cccc(C(=O)O)c1 + [CH2]C(F)(F)F; 95.9

acetamido: CC(=O)NCCCCc1ccccc1; CC(=O)NC[CH]CCc1ccccc1 + [H]; 97.2
benzyl: c1ccc(CCCCCc2ccccc2)cc1; [CH](CCc1ccccc1)CCc1ccccc1 + [H]; 97.4
tert-butyl: CC(C)(C)CCCCc1ccccc1; CC(C)(C)C[CH]CCc1ccccc1 + [H]; 98.4
phenyl: c1ccc(CCCCc2ccccc2)cc1; [CH](CCc1ccccc1)Cc1ccccc1 + [H]; 98.0
isopropyl: CC(C)CCCCc1ccccc1; CC(C)C[CH]CCc1ccccc1 + [H]; 97.4
acetyl: CC(=O)CCCCc1ccccc1; CC(=O)C[CH]CCc1ccccc1 + [H]; 97.6
vinyl: C=CCCCCc1ccccc1; C=CC[CH]CCc1ccccc1 + [H]; 99.3
H: CCCCc1ccccc1; C[CH]CCc1ccccc1 + [H]; 98.8
methoxy: COCCCCc1ccccc1; COC[CH]CCc1ccccc1 + [H]; 100.1
cyclopropyl: c1ccc(CCCCC2CC2)cc1; [CH](CCc1ccccc1)CC1CC1 + [H]; 98.1
hydroxy: OCCCCc1ccccc1; OC[CH]CCc1ccccc1 + [H]; 99.7
amino: NCCCCc1ccccc1; NC[CH]CCc1ccccc1 + [H]; 99.4
acetoxy: CC(=O)OCCCCc1ccccc1; CC(=O)OC[CH]CCc1ccccc1 + [H]; 97.8
methyl: CCCCCc1ccccc1; CC[CH]CCc1ccccc1 + [H]; 98.9
carboxy: O=C(O)CCCCc1ccccc1; O=C(O)C[CH]CCc1ccccc1 + [H]; 99.6
sulfooxy: O=S(=O)(O)OCCCCc1ccccc1; O=S(=O)(O)OC[CH]CCc1ccccc1 + [H]; 98.1
methylsulfonyl: CS(=O)(=O)CCCCc1ccccc1; CS(=O)(=O)C[CH]CCc1ccccc1 + [H]; 95.3
methylthio: CSCCCCc1ccccc1; CSC[CH]CCc1ccccc1 + [H]; 96.5
methylsulfonyloxy: CS(=O)(=O)OCCCCc1ccccc1; CS(=O)(=O)OC[CH]CCc1ccccc1 + [H]; 99.0
nitrosooxy: O=NOCCCCc1ccccc1; O=NOC[CH]CCc1ccccc1 + [H]; 100.0
trifluoromethyl: FC(F)(F)CCCCc1ccccc1; FC(F)(F)C[CH]CCc1ccccc1 + [H]; 99.1
hydroxymethyl: OCCCCCc1ccccc1; OCC[CH]CCc1ccccc1 + [H]; 98.2
formyl: O=CCCCCc1ccccc1; O=CC[CH]CCc1ccccc1 + [H]; 99.4
ethyl: CCCCCCc1ccccc1; CCC[CH]CCc1ccccc1 + [H]; 98.9
mercapto: SCCCCc1ccccc1; SC[CH]CCc1ccccc1 + [H]; 97.8
carbamoyl: NC(=O)CCCCc1ccccc1; NC(=O)C[CH]CCc1ccccc1 + [H]; 97.9
methoxycarbonyl: COC(=O)CCCCc1ccccc1; COC(=O)C[CH]CCc1ccccc1 + [H]; 99.5
fluoro: FCCCCc1ccccc1; FC[CH]CCc1ccccc1 + [H]; 99.9
bromo: BrCCCCc1ccccc1; BrC[CH]CCc1ccccc1 + [H]; 96.4
aminomethyl: NCCCCCc1ccccc1; NCC[CH]CCc1ccccc1 + [H]; 99.0
ethynyl: C#CCCCCc1ccccc1; C#CC[CH]CCc1ccccc1 + [H]; 99.6
nitro: O=[N+]([O-])CCCCc1ccccc1; O=[N+]([O-])C[CH]CCc1ccccc1 + [H]; 99.8
dimethylamino: CN(C)CCCCc1ccccc1; CN(C)C[CH]CCc1ccccc1 + [H]; 98.0
cyano: N#CCCCCc1ccccc1; N#CC[CH]CCc1ccccc1 + [H]; 99.3
chloro: ClCCCCc1ccccc1; ClC[CH]CCc1ccccc1 + [H]; 98.5

fluoromethyl: FC=C=CCF; FC=C=[C]CF + [H]; 88.9
mercapto: FC=C=CS; FC=C=[C]S + [H]; 87.2
H: C=C=CF; [CH]=C=CF + [H]; 89.0
chloromethyl: FC=C=CCCl; FC=C=[C]CCl + [H]; 88.9
4-cyanophenyl: N#Cc1ccc(C=C=CF)cc1; N#Cc1ccc([C]=C=CF)cc1 + [H]; 85.5
4-pyridyl: FC=C=Cc1ccncc1; FC=C=[C]c1ccncc1 + [H]; 85.8